Relaxed molecules: computed positions (Å); atoms in the order of the SMILES, hydrogens last

33
C12H16BNO3
C -2.153 -2.781 -0.165
C -1.801 -2.146 0.951
C -0.593 -2.489 1.771
O 0.202 -1.333 2.055
C 0.789 -0.760 0.895
C 1.651 0.372 1.341
C 1.851 1.530 0.699
C 1.312 1.938 -0.604
C 1.015 3.286 -0.828
C 0.486 3.724 -2.032
C 0.247 2.818 -3.069
N -0.226 3.263 -4.305
C 0.570 1.476 -2.870
C 1.094 1.046 -1.659
B -0.978 -3.101 3.189
O -1.696 -4.252 3.241
O -0.587 -2.474 4.326
H -1.549 -3.584 -0.566
H -3.060 -2.527 -0.694
H -2.418 -1.340 1.335
H 0.011 -3.218 1.214
H 0.015 -0.421 0.203
H 1.377 -1.533 0.381
H 2.132 0.224 2.300
H 2.462 2.274 1.198
H 1.194 4.004 -0.038
H 0.262 4.773 -2.176
H -0.703 2.559 -4.843
H -0.758 4.116 -4.263
H 0.423 0.767 -3.675
H 1.368 0.008 -1.550
H -1.864 -4.527 4.144
H -0.080 -1.689 4.093

Bonds of each atom but hydrogen, with their lengths:
C1: C2 1.331, H18 1.082, H19 1.080
C2: C1 1.331, C3 1.500, H20 1.085
C3: C2 1.500, O4 1.431, B15 1.592, H21 1.098
O4: C3 1.431, C5 1.421
C5: O4 1.421, C6 1.491, H22 1.092, H23 1.099
C6: C5 1.491, C7 1.339, H24 1.083
C7: C6 1.339, C8 1.468, H25 1.084
C8: C7 1.468, C9 1.398, C14 1.399
C9: C8 1.398, C10 1.386, H26 1.082
C10: C9 1.386, C11 1.398, H27 1.082
C11: C10 1.398, N12 1.396, C13 1.395
N12: C11 1.396, H28 1.006, H29 1.006
C13: C11 1.395, C14 1.388, H30 1.083
C14: C8 1.399, C13 1.388, H31 1.079
B15: C3 1.592, O16 1.358, O17 1.356
O16: B15 1.358, H32 0.959
O17: B15 1.356, H33 0.963

Double bonds: C1=C2, C6=C7
Aromatic bonds: C8:C9, C8:C14, C9:C10, C10:C11, C11:C13, C13:C14

C3 [C@@H]: H21, O4, B15 clockwise seen from C2
C6=C7 Z: C5 and C8 on the same side

SMILES: C=C[C@@H](OC/C=C\c1ccc(N)cc1)B(O)O

26
C11H12O3
C -2.325 1.372 -0.883
C -2.434 0.913 0.361
C -1.448 0.007 1.031
O -0.351 -0.212 0.157
C 0.444 -1.267 0.492
C 1.522 -1.587 -0.232
C 1.989 -0.886 -1.401
C 1.618 0.252 -2.059
C 2.512 0.389 -3.166
C 3.357 -0.669 -3.101
O 3.057 -1.456 -2.037
C -0.985 0.604 2.333
C -1.735 0.360 3.562
O -0.502 -0.319 3.311
H -1.493 1.095 -1.512
H -3.081 2.025 -1.294
H -3.281 1.193 0.975
H -1.926 -0.954 1.259
H 0.158 -1.822 1.374
H 2.094 -2.447 0.082
H 0.818 0.906 -1.770
H 2.524 1.168 -3.907
H 4.183 -0.992 -3.707
H -0.398 1.512 2.241
H -1.702 1.089 4.360
H -2.615 -0.271 3.527

Bonds of each atom but hydrogen, with their lengths:
C1: C2 1.330, H15 1.079, H16 1.080
C2: C1 1.330, C3 1.497, H17 1.083
C3: C2 1.497, O4 1.420, C12 1.505, H18 1.097
O4: C3 1.420, C5 1.363
C5: O4 1.363, C6 1.337, H19 1.081
C6: C5 1.337, C7 1.441, H20 1.080
C7: C6 1.441, C8 1.366, O11 1.367
C8: C7 1.366, C9 1.429, H21 1.073
C9: C8 1.429, C10 1.356, H22 1.075
C10: C9 1.356, O11 1.357, H23 1.074
O11: C7 1.367, C10 1.357
C12: C3 1.505, C13 1.460, O14 1.429, H24 1.085
C13: C12 1.460, O14 1.430, H25 1.081, H26 1.083
O14: C12 1.429, C13 1.430

Double bonds: C1=C2, C5=C6
Aromatic bonds: C7:C8, C7:O11, C8:C9, C9:C10, C10:O11

C3 [C@@H]: H18, O4, C12 clockwise seen from C2
C5=C6 Z: O4 and C7 on the same side

SMILES: C=C[C@@H](O/C=C\c1ccco1)[C@H]1CO1

16
C6H8OS
C 0.533 -2.791 0.179
C 0.835 -1.801 0.796
C 1.241 -0.593 1.527
O 2.657 -0.434 1.516
C 0.562 0.652 1.028
C -0.295 0.687 0.005
S -1.052 2.149 -0.574
C -2.075 1.459 -1.886
H 0.273 -3.672 -0.353
H 0.997 -0.735 2.581
H 2.917 -0.281 0.604
H 0.835 1.557 1.558
H -0.563 -0.225 -0.516
H -1.461 0.979 -2.644
H -2.606 2.293 -2.338
H -2.797 0.755 -1.482

Bonds of each atom but hydrogen, with their lengths:
C1: C2 1.205, H9 1.062
C2: C1 1.205, C3 1.469
C3: C2 1.469, O4 1.425, C5 1.503, H10 1.091
O4: C3 1.425, H11 0.961
C5: C3 1.503, C6 1.335, H12 1.084
C6: C5 1.335, S7 1.745, H13 1.084
S7: C6 1.745, C8 1.801
C8: S7 1.801, H14 1.087, H15 1.087, H16 1.086

Double bond: C5=C6
Triple bond: C1#C2

C3 [C@@H]: H10, O4, C5 clockwise seen from C2
C5=C6 E: C3 and S7 on opposite sides

SMILES: C#C[C@@H](O)/C=C/SC